Computed enthalpies of isomers of C12H18N4O6S (gas phase, 298.15 K, machine-learned potential, ±1 kcal/mol)

| isomer | relative enthalpy (kcal/mol) |
| --- | --- |
| C=C[C@H]1SCNC[C@@]1(OCCC(=O)O)[C@H](NO)Oc1nnco1 | 0.0 |
| CN(C)[C@H]1[C@H](C#N)[C@@](C=O)(C(N)=O)[C@@H](CO)[C@@]1(S)OC[N+](=O)[O-] | 1.7 |